**Conformers (computed, isolated molecules, atoms numbered as in the SMILES, hydrogens last, ±0.1 kcal/mol)**

O=S(=O)(Nc1cc(Cl)ncn1)[C@@H]1CCCOCC1

conformer: shape | ΔE (kcal/mol)
1: O1-S2-N4-C5 178°; S2-N4-C5-C6 24°; O1-S2-C12-C13 72° | 0.00
2: O1-S2-N4-C5 24°; S2-N4-C5-C6 0°; O1-S2-C12-C13 70° | 0.74
3: O1-S2-N4-C5 51°; S2-N4-C5-C6 -20°; O1-S2-C12-C13 -178° | 1.00
4: O1-S2-N4-C5 53°; S2-N4-C5-C6 -28°; O1-S2-C12-C13 -171° | 1.55
5: O1-S2-N4-C5 -53°; S2-N4-C5-C6 24°; O1-S2-C12-C13 -63° | 2.31

C#CC[C@@H](C=O)CN

1: C2-C3-C4-C5 167°; C3-C4-C5-O6 131°; C3-C4-C7-N8 -60°; C4-C7-N8-H16 -79° | 0.00
2: C2-C3-C4-C5 61°; C3-C4-C5-O6 132°; C3-C4-C7-N8 -60°; C4-C7-N8-H16 166° | 0.17
3: C2-C3-C4-C5 -63°; C3-C4-C5-O6 129°; C3-C4-C7-N8 169°; C4-C7-N8-H16 75° | 0.75
4: C2-C3-C4-C5 172°; C3-C4-C5-O6 2°; C3-C4-C7-N8 -59°; C4-C7-N8-H16 168° | 0.94
5: C2-C3-C4-C5 -59°; C3-C4-C5-O6 136°; C3-C4-C7-N8 62°; C4-C7-N8-H16 77° | 1.39

C#CC/C=N/C(=O)CO

1: C2-C3-C4-N5 128°; C4-N5-C6-O7 -51°; N5-C6-C8-O9 -179°; C6-C8-O9-H16 -5°; hydrogen bond O9-H···O7 2.07 Å | 0.00
2: C2-C3-C4-N5 -1°; C4-N5-C6-O7 -50°; N5-C6-C8-O9 -177°; C6-C8-O9-H16 -8°; hydrogen bond O9-H···O7 2.07 Å | 0.90
3: C2-C3-C4-N5 128°; C4-N5-C6-O7 -46°; N5-C6-C8-O9 -25°; C6-C8-O9-H16 47° | 2.48

C#CC/C=N\C(=O)CO

1: C2-C3-C4-N5 132°; C4-N5-C6-O7 74°; N5-C6-C8-O9 -179°; C6-C8-O9-H16 4°; hydrogen bond O9-H···O7 2.05 Å | 0.00
2: C2-C3-C4-N5 -137°; C4-N5-C6-O7 -70°; N5-C6-C8-O9 180°; C6-C8-O9-H16 -5°; hydrogen bond O9-H···O7 2.06 Å | 0.00
3: C2-C3-C4-N5 129°; C4-N5-C6-O7 77°; N5-C6-C8-O9 -178°; C6-C8-O9-H16 3°; hydrogen bond O9-H···O7 2.05 Å | 0.02
4: C2-C3-C4-N5 144°; C4-N5-C6-O7 73°; N5-C6-C8-O9 180°; C6-C8-O9-H16 7°; hydrogen bond O9-H···O7 2.06 Å | 0.03

C1C[C@@H]2C[C@@H]3S[C@@H]3[C@H]2CN1

1: C4 on C3 equatorial; C7 on C8 equatorial | 0.00
2: differs in other angles | 4.71
3: differs in other angles | 4.88

COC(=O)[C@@]1(OCCCCO)CCCCO1

1: C1-O2-C3-O4 -2°; O2-C3-C5-O6 -76°; C3-C5-O6-C7 -65°; C5-O6-C7-C8 -103°; O6-C7-C8-C9 159°; C3 on C5 axial; O6 on C5 equatorial; hydrogen bond O11-H···O16 2.01 Å | 0.00
2: C1-O2-C3-O4 -1°; O2-C3-C5-O6 -47°; C3-C5-O6-C7 -60°; C5-O6-C7-C8 171°; O6-C7-C8-C9 59°; C3 on C5 equatorial; O6 on C5 axial | 0.35
3: C1-O2-C3-O4 1°; O2-C3-C5-O6 175°; C3-C5-O6-C7 -66°; C5-O6-C7-C8 149°; O6-C7-C8-C9 178°; C3 on C5 equatorial; O6 on C5 axial | 0.52
4: C1-O2-C3-O4 0°; O2-C3-C5-O6 93°; C3-C5-O6-C7 -62°; C5-O6-C7-C8 106°; O6-C7-C8-C9 173°; C3 on C5 equatorial; O6 on C5 axial | 0.82
5: C1-O2-C3-O4 1°; O2-C3-C5-O6 95°; C3-C5-O6-C7 -65°; C5-O6-C7-C8 180°; O6-C7-C8-C9 -63°; C3 on C5 axial; O6 on C5 equatorial | 1.54